**Bond strengths, computed (gas phase, 298.15 K, machine-learned potential, ±0.5 kcal/mol)**

**C=C(C1CC1)C(C)(C)C**

bond  radicals formed                               bond dissociation enthalpy (kcal/mol)
C-H   [CH]=C(C1CC1)C(C)(C)C + hydrogen atom ([H])   110.7
C-H   C=C(C1[CH]C1)C(C)(C)C + hydrogen atom ([H])   108.2
C-C   C=[C]C(C)(C)C + [CH]1CC1                      105.7
C-H   [CH2]C(C)(C)C(=C)C1CC1 + hydrogen atom ([H])  101.8
C-H   C=C([C]1CC1)C(C)(C)C + hydrogen atom ([H])    95.1
C-C   C=[C]C1CC1 + tert-butyl radical (C[C](C)C)    92.5
C-C   C=C([C](C)C)C1CC1 + methyl radical ([CH3])    73.9

**C=C(C1CC1)C1CC1**

bond  radicals formed                           bond dissociation enthalpy (kcal/mol)
C-H   [CH]=C(C1CC1)C1CC1 + hydrogen atom ([H])  112.0
C-H   C=C(C1[CH]C1)C1CC1 + hydrogen atom ([H])  108.9
C-C   C=[C]C1CC1 + [CH]1CC1                     106.6
C-H   C=C([C]1CC1)C1CC1 + hydrogen atom ([H])   95.6

**C=C(C1CC1)C1CO1**

bond  radicals formed                           bond dissociation enthalpy (kcal/mol)
C-H   [CH]=C(C1CC1)C1CO1 + hydrogen atom ([H])  112.9
C-C   C=[C]C1CO1 + [CH]1CC1                     109.0
C-H   C=C(C1[CH]C1)C1CO1 + hydrogen atom ([H])  108.9
C-H   C=C(C1CC1)C1[CH]O1 + hydrogen atom ([H])  104.0
C-C   C=[C]C1CC1 + [CH]1CO1                     104.0
C-H   C=C([C]1CC1)C1CO1 + hydrogen atom ([H])   95.6
C-H   C=C([C]1CO1)C1CC1 + hydrogen atom ([H])   94.9

**C=C(C1CC1)P(C)C**

bond  radicals formed                            bond dissociation enthalpy (kcal/mol)
C-H   [CH]=C(C1CC1)P(C)C + hydrogen atom ([H])   109.0
C-H   C=C(C1[CH]C1)P(C)C + hydrogen atom ([H])   108.4
C-C   C=[C]P(C)C + [CH]1CC1                      101.0
C-H   [CH2]P(C)C(=C)C1CC1 + hydrogen atom ([H])  97.6
C-H   C=C([C]1CC1)P(C)C + hydrogen atom ([H])    95.8
C-P   C=[C]C1CC1 + C[P]C                         79.9
C-P   C=C([P]C)C1CC1 + methyl radical ([CH3])    70.5

**C=C(C1CC1)[Si](C)(C)C**

bond  radicals formed                                  bond dissociation enthalpy (kcal/mol)
C-H   C=C(C1[CH]C1)[Si](C)(C)C + hydrogen atom ([H])   108.5
C-H   [CH]=C(C1CC1)[Si](C)(C)C + hydrogen atom ([H])   107.5
C-H   [CH2][Si](C)(C)C(=C)C1CC1 + hydrogen atom ([H])  101.2
C-C   C=[C][Si](C)(C)C + [CH]1CC1                      100.9
C-Si  C=[C]C1CC1 + C[Si](C)C                           97.0
C-H   C=C([C]1CC1)[Si](C)(C)C + hydrogen atom ([H])    94.5
C-Si  C=C(C1CC1)[Si](C)C + methyl radical ([CH3])      91.4

**C=C(CC(=O)O)C1CC1**

bond  radicals formed                             bond dissociation enthalpy (kcal/mol)
C-H   [CH]=C(CC(=O)O)C1CC1 + hydrogen atom ([H])  112.2
C-C   C=[C]CC(=O)O + [CH]1CC1                     109.2
O-H   C=C(CC([O])=O)C1CC1 + hydrogen atom ([H])   109.1
C-H   C=C(CC(=O)O)C1[CH]C1 + hydrogen atom ([H])  109.0
C-O   C=C(C[C]=O)C1CC1 + hydroxyl radical ([OH])  108.9
C-H   C=C(CC(=O)O)[C]1CC1 + hydrogen atom ([H])   95.8
C-C   C=[C]C1CC1 + [CH2]C(=O)O                    93.3
C-H   C=C([CH]C(=O)O)C1CC1 + hydrogen atom ([H])  84.4
C-C   [CH2]C(=C)C1CC1 + O=[C]O                    79.7

**C=C(CC)C1CC1**

bond  radicals formed                           bond dissociation enthalpy (kcal/mol)
C-H   [CH]=C(CC)C1CC1 + hydrogen atom ([H])     111.8
C-H   C=C(CC)C1[CH]C1 + hydrogen atom ([H])     108.6
C-C   C=[C]CC + [CH]1CC1                        107.5
C-H   [CH2]CC(=C)C1CC1 + hydrogen atom ([H])    101.8
C-C   C=[C]C1CC1 + ethyl radical ([CH2]C)       96.7
C-H   C=C(CC)[C]1CC1 + hydrogen atom ([H])      95.7
C-H   C=C([CH]C)C1CC1 + hydrogen atom ([H])     86.6
C-C   [CH2]C(=C)C1CC1 + methyl radical ([CH3])  76.8

**C=C(CCO)C1CC1**

bond  radicals formed                             bond dissociation enthalpy (kcal/mol)
C-H   [CH]=C(CCO)C1CC1 + hydrogen atom ([H])      112.3
C-H   C=C(CCO)C1[CH]C1 + hydrogen atom ([H])      108.5
C-C   C=[C]CCO + [CH]1CC1                         107.9
O-H   C=C(CC[O])C1CC1 + hydrogen atom ([H])       106.2
C-C   C=[C]C1CC1 + [CH2]CO                        98.7
C-H   C=C(CCO)[C]1CC1 + hydrogen atom ([H])       96.0
C-O   [CH2]CC(=C)C1CC1 + hydroxyl radical ([OH])  95.8
C-H   C=C(C[CH]O)C1CC1 + hydrogen atom ([H])      94.9
C-H   C=C([CH]CO)C1CC1 + hydrogen atom ([H])      89.7
C-C   [CH2]C(=C)C1CC1 + [CH2]O                    75.0